Computed electron affinities of radicals (gas phase, 298.15 K, ±2 kJ/mol)

radical: anion; electron affinity (kJ/mol)
NC(=O)[C]1CCNC(=O)C1: NC(=O)[C-]1CCNC(=O)C1; 165
NC(=O)[C]1CCN(Cc2ccccc2)C(=O)C1: NC(=O)[C-]1CCN(Cc2ccccc2)C(=O)C1; 168
NC(=O)[C]1CCN(S)C(=O)C1: NC(=O)[C-]1CCN(S)C(=O)C1; 182
NC(=O)C1[CH]C(=O)NCC1: NC(=O)C1[CH-]C(=O)NCC1; 186
NC(=O)[C]1CCN(F)C(=O)C1: NC(=O)[C-]1CCN(F)C(=O)C1; 194
NC(=O)C1[CH]C(=O)N(Cc2ccccc2)CC1: NC(=O)C1[CH-]C(=O)N(Cc2ccccc2)CC1; 198
NC(=O)N1CCC(Cc2ccccc2)[CH]C1=O: NC(=O)N1CCC(Cc2ccccc2)[CH-]C1=O; 215
NC(=O)C1[CH]C(=O)N(S)CC1: NC(=O)C1[CH-]C(=O)N(S)CC1; 218
NC(=O)C1CCN([S])C(=O)C1: NC(=O)C1CCN([S-])C(=O)C1; 228
NC(=O)C1[CH]C(=O)N(F)CC1: NC(=O)C1[CH-]C(=O)N(F)CC1; 233
NC(=O)N1CCC(S)[CH]C1=O: NC(=O)N1CCC(S)[CH-]C1=O; 238
NC(=O)N1CCC(C(F)(F)F)[CH]C1=O: NC(=O)N1CCC(C(F)(F)F)[CH-]C1=O; 248
NC(=O)N1CCC([S])CC1=O: NC(=O)N1CCC([S-])CC1=O; 258
[NH]C(=O)N1CCC(Cc2ccccc2)CC1=O: [NH-]C(=O)N1CCC(Cc2ccccc2)CC1=O; 277
NC(=O)C1CC[N]C(=O)C1: NC(=O)C1CC[N-]C(=O)C1; 282
[NH]C(=O)N1CCC(S)CC1=O: [NH-]C(=O)N1CCC(S)CC1=O; 291
[NH]C(=O)N1CCC(Br)CC1=O: [NH-]C(=O)N1CCC(Br)CC1=O; 297
[NH]C(=O)N1CCC(C(F)(F)F)CC1=O: [NH-]C(=O)N1CCC(C(F)(F)F)CC1=O; 303
[NH]C(=O)C1CCNC(=O)C1: [NH-]C(=O)C1CCNC(=O)C1; 311
[NH]C(=O)C1CCN(Cc2ccccc2)C(=O)C1: [NH-]C(=O)C1CCN(Cc2ccccc2)C(=O)C1; 315
[NH]C(=O)C1CCN(S)C(=O)C1: [NH-]C(=O)C1CCN(S)C(=O)C1; 329
[NH]C(=O)C1CCN(F)C(=O)C1: [NH-]C(=O)C1CCN(F)C(=O)C1; 332